## Computed conformers (isolated molecules, atoms numbered as in the SMILES, hydrogens last, machine-learned potential, ±0.1 kcal/mol)

### C=CCC(=O)O[C@H](C)COC(F)(F)F

conformer: shape | energy above the lowest (kcal/mol)
- 1: C1-C2-C3-C4 -127°; C2-C3-C4-O5 -15°; C3-C4-O6-C7 179°; C4-O6-C7-C8 -158°; O6-C7-C9-O10 65° | 0.00
- 2: C1-C2-C3-C4 -128°; C2-C3-C4-O5 -15°; C3-C4-O6-C7 177°; C4-O6-C7-C8 -82°; O6-C7-C9-O10 68° | 0.35
- 3: C1-C2-C3-C4 128°; C2-C3-C4-O5 9°; C3-C4-O6-C7 -180°; C4-O6-C7-C8 -84°; O6-C7-C9-O10 69° | 0.41
- 4: C1-C2-C3-C4 128°; C2-C3-C4-O5 9°; C3-C4-O6-C7 179°; C4-O6-C7-C8 -156°; O6-C7-C9-O10 -179° | 0.46
- 5: C1-C2-C3-C4 -116°; C2-C3-C4-O5 -95°; C3-C4-O6-C7 -174°; C4-O6-C7-C8 -88°; O6-C7-C9-O10 -68° | 0.53

### C=CCC(=O)O[C@H](C)COc1ccccc1

- 1: C1-C2-C3-C4 -128°; C2-C3-C4-O5 -14°; C3-C4-O6-C7 178°; C4-O6-C7-C8 -157°; O6-C7-C9-O10 179° | 0.00
- 2: C1-C2-C3-C4 130°; C2-C3-C4-O5 12°; C3-C4-O6-C7 -179°; C4-O6-C7-C8 -156°; O6-C7-C9-O10 -179° | 0.81
- 3: C1-C2-C3-C4 116°; C2-C3-C4-O5 -113°; C3-C4-O6-C7 -177°; C4-O6-C7-C8 -155°; O6-C7-C9-O10 -179° | 0.85
- 4: C1-C2-C3-C4 -9°; C2-C3-C4-O5 -102°; C3-C4-O6-C7 -178°; C4-O6-C7-C8 -162°; O6-C7-C9-O10 63° | 0.96
- 5: C1-C2-C3-C4 127°; C2-C3-C4-O5 14°; C3-C4-O6-C7 -179°; C4-O6-C7-C8 -83°; O6-C7-C9-O10 68° | 1.05

### C=CCC(=O)O[C@H](C)Cc1ccc(Cl)cc1

- 1: C1-C2-C3-C4 115°; C2-C3-C4-O5 -107°; C3-C4-O6-C7 -169°; C4-O6-C7-C8 -90°; O6-C7-C9-C10 -55° | 0.00
- 2: C1-C2-C3-C4 -128°; C2-C3-C4-O5 -18°; C3-C4-O6-C7 179°; C4-O6-C7-C8 -156°; O6-C7-C9-C10 -170° | 0.13
- 3: C1-C2-C3-C4 116°; C2-C3-C4-O5 -121°; C3-C4-O6-C7 180°; C4-O6-C7-C8 -157°; O6-C7-C9-C10 59° | 0.16
- 4: C1-C2-C3-C4 -121°; C2-C3-C4-O5 -51°; C3-C4-O6-C7 -176°; C4-O6-C7-C8 -161°; O6-C7-C9-C10 53° | 0.25
- 5: C1-C2-C3-C4 117°; C2-C3-C4-O5 -127°; C3-C4-O6-C7 -179°; C4-O6-C7-C8 -158°; O6-C7-C9-C10 -171° | 0.28

### C=CCC(=O)O[C@H](C)Cc1ccco1

- 1: C1-C2-C3-C4 131°; C2-C3-C4-O5 17°; C3-C4-O6-C7 -173°; C4-O6-C7-C8 -165°; O6-C7-C9-C10 53° | 0.00
- 2: C1-C2-C3-C4 128°; C2-C3-C4-O5 9°; C3-C4-O6-C7 -179°; C4-O6-C7-C8 -158°; O6-C7-C9-C10 -179° | 0.00
- 3: C1-C2-C3-C4 131°; C2-C3-C4-O5 15°; C3-C4-O6-C7 -178°; C4-O6-C7-C8 -82°; O6-C7-C9-C10 -176° | 0.02
- 4: C1-C2-C3-C4 -129°; C2-C3-C4-O5 -32°; C3-C4-O6-C7 178°; C4-O6-C7-C8 -82°; O6-C7-C9-C10 -176° | 0.07
- 5: C1-C2-C3-C4 -128°; C2-C3-C4-O5 -15°; C3-C4-O6-C7 179°; C4-O6-C7-C8 -156°; O6-C7-C9-C10 179° | 0.09

### C=CC[C@H](C)OC(=O)CBr

- 1: C1-C2-C3-C4 120°; C2-C3-C4-C5 -178°; C3-C4-O6-C7 -153°; C4-O6-C7-O8 -3°; O6-C7-C9-Br10 -73° | 0.00
- 2: C1-C2-C3-C4 118°; C2-C3-C4-C5 -69°; C3-C4-O6-C7 -80°; C4-O6-C7-O8 -5°; O6-C7-C9-Br10 -82° | 0.02
- 3: C1-C2-C3-C4 118°; C2-C3-C4-C5 -69°; C3-C4-O6-C7 -83°; C4-O6-C7-O8 3°; O6-C7-C9-Br10 79° | 0.26
- 4: C1-C2-C3-C4 -108°; C2-C3-C4-C5 -64°; C3-C4-O6-C7 -80°; C4-O6-C7-O8 -5°; O6-C7-C9-Br10 -82° | 0.44
- 5: C1-C2-C3-C4 -121°; C2-C3-C4-C5 57°; C3-C4-O6-C7 -83°; C4-O6-C7-O8 3°; O6-C7-C9-Br10 82° | 0.67

### C=CC[C@H](C)OC(=O)CC(=C)C

- 1: C1-C2-C3-C4 -116°; C2-C3-C4-C5 178°; C3-C4-O6-C7 -97°; C4-O6-C7-O8 -5°; O6-C7-C9-C10 -173° | 0.00
- 2: C1-C2-C3-C4 118°; C2-C3-C4-C5 -68°; C3-C4-O6-C7 -81°; C4-O6-C7-O8 -2°; O6-C7-C9-C10 176° | 0.26
- 3: C1-C2-C3-C4 -118°; C2-C3-C4-C5 -176°; C3-C4-O6-C7 -156°; C4-O6-C7-O8 2°; O6-C7-C9-C10 89° | 0.39
- 4: C1-C2-C3-C4 -121°; C2-C3-C4-C5 58°; C3-C4-O6-C7 -155°; C4-O6-C7-O8 -1°; O6-C7-C9-C10 176° | 0.64
- 5: C1-C2-C3-C4 -105°; C2-C3-C4-C5 -64°; C3-C4-O6-C7 -81°; C4-O6-C7-O8 1°; O6-C7-C9-C10 101° | 0.72